Enthalpies of homolysis (calculated, gas phase, 298.15 K, ±0.6 kcal/mol)

O=C1C=CCC([N+](=O)[O-])C1:

bond: radicals formed, enthalpy of homolysis (kcal/mol)
C-N: O=C1C=CC[CH]C1 + O=[N+][O-], 59.8
C-H: O=C1C=C[CH]C([N+](=O)[O-])C1 + [H], 84.4
C-H: O=C1C=CC[C]([N+](=O)[O-])C1 + [H], 93.2
C-H: O=C1[CH]C([N+](=O)[O-])CC=C1 + [H], 95.4
C-H: O=C1C=[C]CC([N+](=O)[O-])C1 + [H], 109.4
C-H: O=C1[C]=CCC([N+](=O)[O-])C1 + [H], 113.8

C#Cc1cc(N(NC(N)=O)C(F)F)nnc1C(N)=O:

C-N: C#Cc1cc([N]NC(N)=O)nnc1C(N)=O + F[CH]F, 66.5
N-N: C#Cc1cc([N]C(F)F)nnc1C(N)=O + [NH]C(N)=O, 68.2
C-N: C#Cc1cc(N([NH])C(F)F)nnc1C(N)=O + N[C]=O, 76.6
C-N: C#Cc1c[c]nnc1C(N)=O + NC(=O)N[N]C(F)F, 83.2
N-H: C#Cc1cc(N([N]C(N)=O)C(F)F)nnc1C(N)=O + [H], 95.1
C-C: C#Cc1[c]nnc(N(NC(N)=O)C(F)F)c1 + N[C]=O, 99.0
C-N: C#Cc1cc(N(N[C]=O)C(F)F)nnc1C(N)=O + [NH2], 101.3
C-N: C#Cc1cc(N(NC(N)=O)C(F)F)nnc1[C]=O + [NH2], 103.6
C-H: C#Cc1cc(N(NC(N)=O)[C](F)F)nnc1C(N)=O + [H], 106.0
N-H: C#Cc1cc(N(NC([NH])=O)C(F)F)nnc1C(N)=O + [H], 112.0
C-H: C#Cc1[c]c(N(NC(N)=O)C(F)F)nnc1C(N)=O + [H], 115.1
N-H: C#Cc1cc(N(NC(N)=O)C(F)F)nnc1C([NH])=O + [H], 116.0
C-F: C#Cc1cc(N([CH]F)NC(N)=O)nnc1C(N)=O + [F], 120.0
C-H: [C]#Cc1cc(N(NC(N)=O)C(F)F)nnc1C(N)=O + [H], 132.2
C-C: [C]#C + NC(=O)NN(c1c[c]c(C(N)=O)nn1)C(F)F, 136.8